**Calculated geometry and vibrations of NC(=O)C/C=C\CS, C5H9NOS (isolated molecules, Å, at the energy minimum)**

Frequencies (harmonic, cm-1): 31, 56, 88, 153, 224, 250, 286, 408, 420, 466, 537, 567, 607, 669, 738, 767, 829, 901, 918, 969, 1001, 1005, 1088, 1130, 1188, 1227, 1276, 1283, 1299, 1382, 1430, 1480, 1496, 1645, 1702, 1770, 2702, 3070, 3082, 3128, 3133, 3156, 3176, 3547, 3702
Zero-point energy: 358.8 kJ/mol
Entropy at 298.15 K (vibrations below 60 cm^-1 counted as 60): 403.2 J/(mol K)
Rotational constants (GHz): 2.950, 0.960, 0.780

17
NC(=O)C/C=C\CS C5H9NOS
N 0.9323 1.3117 -1.4960
C 0.6987 0.0694 -1.9907
O 1.2464 -0.3634 -2.9856
C -0.3139 -0.7484 -1.1979
C 0.2976 -1.2379 0.0798
C -0.0607 -0.8796 1.3159
C -1.1631 0.0646 1.6704
S -0.6145 1.8088 1.7340
H 0.5897 1.5827 -0.5884
H 1.6729 1.8432 -1.9163
H -0.5914 -1.5875 -1.8322
H -1.1991 -0.1417 -1.0105
H 1.1322 -1.9193 -0.0339
H 0.5038 -1.2803 2.1494
H -1.6032 -0.1904 2.6306
H -1.9604 0.0631 0.9300
H 0.4327 1.6050 2.5415